# Reaction enthalpies from bond strengths (calculated, isolated molecules, 298.15 K, bond dissociation enthalpies in kJ/mol, from a machine-learned potential, ±2 kJ/mol)

CSCC(C)C(C)=O + F -> CSCC(C)F + CC=O
Broken: C-C in CSCC(C)C(C)=O 336.6, F-H in F 570.3
Formed: C-F in CSCC(C)F 473.6, C-H in CC=O 372.9
ΔH = 906.9 - 846.5 = 60.4 kJ/mol